Geometry of CS[C@H]1CC[C@H](NC[C@@]23CCCS[C@H]2CCC3)CC1, C16H29NS2 (calculated, gas phase, Å, at the energy minimum):

48
C16H29NS2
C -1.698 -1.239 1.532
H 1.645 2.361 -3.218
H -3.143 -0.579 2.988
H 1.841 3.728 -0.507
H -1.535 -2.178 -1.123
H 1.042 1.534 0.648
C -2.793 -1.472 0.495
H 3.234 1.599 -0.737
C -2.110 -0.354 2.712
H -0.537 2.328 -1.822
S 3.571 3.683 -2.780
H -2.382 -2.919 2.640
C 2.636 1.329 -1.612
H 0.938 4.318 -1.894
C 1.271 3.412 -1.386
C 4.344 2.666 -4.050
H -0.652 -2.866 4.293
C 2.191 2.612 -2.302
S -0.727 -3.865 1.251
H 0.866 0.180 -2.068
C -1.414 -2.553 2.277
C 0.494 1.281 -0.267
H -3.690 -1.816 1.020
C 1.433 0.492 -1.183
H -3.065 -0.533 0.009
H -1.680 -0.791 4.812
H 5.128 3.270 -4.501
C -0.425 -0.671 0.890
H -1.242 0.334 -0.681
C -0.577 -2.143 3.483
H -0.563 3.145 -0.266
H 4.792 1.768 -3.632
N -0.702 0.555 0.149
H -0.352 -0.024 3.974
C -1.152 -0.753 3.861
H 3.621 2.399 -4.818
H 1.775 -0.417 -0.687
C -2.094 -3.884 0.057
H -3.222 -2.640 -1.261
H 0.476 -2.072 3.208
C -2.401 -2.519 -0.551
H -2.053 0.703 2.456
H 3.281 0.743 -2.269
C 0.073 2.577 -0.946
H 0.053 -1.447 0.285
H 0.287 -0.410 1.677
H -1.805 -4.596 -0.714
H -2.981 -4.277 0.560

Rotational constants (GHz): 0.646, 0.122, 0.116